Enthalpies of isomers (calculated, gas phase, 298.15 K)

**C7H9NO2 (±0.8 kJ/mol)**

isomer: enthalpy above the lowest of these (kJ/mol)
C=CO[C@@H](C#N)/C=C/OC: 0
C=CO[C@@H](C#N)/C=C\OC: 7

**C6H11F3OS (±2 kJ/mol)**

COCC[C@@H](S)CC(F)(F)F: 36
CC(C)CSCOC(F)(F)F: 0

**C9H15FO (±0.9 kJ/mol)**

O=C[C@@H]1CCCCCC[C@@H]1F: 1
O=C[C@@H]1CCCCCC[C@H]1F: 0